# Computed geometry (gas phase, Å, at the energy minimum)

25
C12H11NO
C 1.182 3.337 -1.105
O -1.679 -2.303 0.093
C 0.664 -2.074 0.645
C 0.329 3.973 1.058
C -0.415 -2.777 -0.095
H 0.131 0.037 1.916
H 1.549 3.615 -2.083
C 0.240 2.630 1.410
H -2.201 -4.758 -2.001
H 1.384 1.218 -1.443
H 0.870 5.369 -0.477
H 0.427 -4.385 -1.283
C 0.516 0.227 0.906
C -0.431 -3.825 -0.956
C 0.800 4.327 -0.200
C -1.800 -4.018 -1.332
H -0.128 2.348 2.389
H 1.589 -2.629 0.493
C -2.504 -3.070 -0.670
C 0.621 1.637 0.509
H 0.433 -2.072 1.718
N 0.846 -0.725 0.131
H 0.031 4.737 1.762
C 1.094 1.999 -0.755
H -3.547 -2.818 -0.631
SMILES: C(=N\Cc1ccco1)/c1ccccc1

25
C10H13NS
C 1.685 1.145 -0.701
H -4.908 -1.986 -0.776
H -0.307 -1.663 1.917
H 1.444 0.314 -2.788
H 3.622 1.521 -2.503
C -4.435 -0.875 1.061
N 0.159 -0.407 0.351
C 0.773 0.702 0.386
C -4.192 -1.584 -0.080
C -3.233 -0.487 1.717
H 3.462 0.428 0.354
H 3.635 2.143 -0.079
C -2.109 -0.913 1.066
C -0.685 -0.732 1.490
H -5.424 -0.632 1.414
H 4.255 -0.042 -1.958
C 3.205 1.191 -0.381
H 1.915 -0.843 -1.531
H 1.362 2.122 -1.068
H 0.671 1.379 1.246
C 2.003 0.188 -1.864
S -2.514 -1.778 -0.363
H -3.197 0.080 2.636
H -0.650 0.038 2.272
C 3.464 0.690 -1.818
SMILES: C(=N\Cc1cccs1)/C1CCC1

28
C12H15N
H -2.184 -2.977 -0.923
H -0.996 -2.363 0.222
H 3.691 -0.231 -0.158
H 0.573 3.588 0.088
C -1.699 -2.068 -0.564
C 3.007 0.605 -0.102
H 0.671 -1.398 0.382
H -4.213 -1.197 1.683
H -2.779 0.796 1.115
C 1.643 0.387 -0.283
C -2.732 -1.146 0.026
C 1.259 2.754 0.039
H 2.999 3.955 0.420
C 3.495 1.883 0.153
H -3.478 -0.800 -0.675
C 0.773 1.477 -0.216
N -1.077 -1.443 -1.720
H 0.489 -0.539 -2.580
H -1.288 -0.200 1.422
C -2.319 -0.181 1.099
H -2.712 -2.179 1.985
C 0.116 -1.007 -1.669
H 1.940 -1.659 -0.800
H -0.287 1.324 -0.369
C -3.177 -1.371 1.440
H 4.556 2.034 0.292
C 1.109 -1.004 -0.533
C 2.621 2.961 0.225
SMILES: C(/Cc1ccccc1)=N/CC1CC1

18
C6H9NO2
H -3.054 0.482 1.468
H 1.773 0.077 0.133
C 2.311 -1.773 -0.738
N 0.118 -1.249 0.186
O 3.360 -1.540 -1.272
H -1.682 -1.164 1.034
C -0.905 -0.579 0.545
C -0.372 1.860 -0.252
H -2.767 2.232 0.949
C -2.421 1.209 0.978
H 1.039 -0.236 -1.437
H 0.595 1.951 0.240
H -0.189 1.595 -1.291
O 1.952 -2.991 -0.332
H 1.064 -2.881 0.062
C 1.279 -0.682 -0.473
C -1.250 0.851 0.431
H -0.852 2.836 -0.232
SMILES: C=C(C)/C=N\CC(=O)O

21
C7H11NO2
C 2.200 -0.720 1.092
C -3.315 1.251 -2.376
H 2.135 0.938 2.437
C -1.388 -0.162 0.412
H 2.616 -2.742 0.657
H -3.094 0.513 -3.143
C 2.666 0.629 1.537
H 0.473 -1.865 0.397
H -2.083 0.268 1.129
H 3.735 0.620 1.738
H -4.380 1.447 -2.326
O -2.957 0.747 -1.084
C -1.655 0.450 -0.948
H 2.446 1.374 0.774
O -0.834 0.611 -1.810
H -2.765 2.163 -2.590
N -0.030 0.100 0.824
H -1.612 -1.233 0.319
C 3.002 -1.788 0.990
C 0.787 -0.872 0.739
H 4.053 -1.730 1.231
SMILES: C=C(C)/C=N/CC(=O)OC

20
C7H11NO
O -3.198 0.232 -1.981
H 0.288 -1.971 -0.490
C 1.839 0.382 1.607
H 0.946 0.885 1.977
C 1.486 -0.950 1.027
C 1.984 -2.111 1.474
C 0.543 -0.982 -0.093
N 0.049 0.084 -0.584
H 2.267 1.030 0.843
H 2.550 0.271 2.423
H -1.352 2.552 -0.951
H -1.091 -1.117 -1.938
H 1.695 -3.050 1.020
H -1.936 1.627 0.408
H -3.119 2.397 -0.685
H -0.421 0.396 -2.572
C -2.187 0.651 -1.464
C -0.868 -0.075 -1.691
H 2.685 -2.146 2.295
C -2.158 1.896 -0.624
SMILES: C=C(C)/C=N/CC(C)=O